# Computed conformers (gas phase, atoms numbered as in the SMILES, hydrogens last, ±0.4 kJ/mol)

## COCC(C)(C)c1ncc([C@@H](O)[C@@H]2CCNC[C@H]3CCN[C@@H]32)cn1

| conformer | shape | relative energy (kJ/mol) |
| --- | --- | --- |
| 1 | C1-O2-C3-C4 -176°; O2-C3-C4-C5 -62°; C3-C4-C7-N8 50°; C9-C10-C11-O12 -26°; C10-C11-O12-H38 85°; hydrogen bond O12-H···N21 1.88 Å | 0.00 |
| 2 | C1-O2-C3-C4 175°; O2-C3-C4-C5 -178°; C3-C4-C7-N8 -52°; C9-C10-C11-O12 -11°; C10-C11-O12-H38 179°; hydrogen bond O12-H···N21 1.92 Å | 1.07 |
| 3 | C1-O2-C3-C4 179°; O2-C3-C4-C5 61°; C3-C4-C7-N8 114°; C9-C10-C11-O12 -16°; C10-C11-O12-H38 180°; hydrogen bond O12-H···N21 1.92 Å | 4.27 |
| 4 | C1-O2-C3-C4 177°; O2-C3-C4-C5 63°; C3-C4-C7-N8 136°; C9-C10-C11-O12 162°; C10-C11-O12-H38 95°; hydrogen bond O12-H···N21 2.09 Å | 5.59 |
| 5 | C1-O2-C3-C4 -179°; O2-C3-C4-C5 60°; C3-C4-C7-N8 1°; C9-C10-C11-O12 -9°; C10-C11-O12-H38 -170°; hydrogen bond O12-H···N21 2.00 Å | 12.56 |

## COCC(C)(C)c1ncc([C@@H](O)[C@@H]2CCNC[C@H]3CCN[C@H]32)cn1

| conformer | shape | relative energy (kJ/mol) |
| --- | --- | --- |
| 1 | C1-O2-C3-C4 -179°; O2-C3-C4-C5 61°; C3-C4-C7-N8 119°; C9-C10-C11-O12 170°; C10-C11-O12-H38 100°; hydrogen bond O12-H···N16 1.77 Å | 0.00 |
| 2 | C1-O2-C3-C4 179°; O2-C3-C4-C5 -61°; C3-C4-C7-N8 -2°; C9-C10-C11-O12 141°; C10-C11-O12-H38 82°; hydrogen bond O12-H···N21 1.85 Å | 6.05 |
| 3 | C1-O2-C3-C4 179°; O2-C3-C4-C5 60°; C3-C4-C7-N8 -179°; C9-C10-C11-O12 139°; C10-C11-O12-H38 -60° | 14.03 |
| 4 | C1-O2-C3-C4 175°; O2-C3-C4-C5 -178°; C3-C4-C7-N8 -49°; C9-C10-C11-O12 175°; C10-C11-O12-H38 72° | 14.91 |
| 5 | C1-O2-C3-C4 180°; O2-C3-C4-C5 61°; C3-C4-C7-N8 175°; C9-C10-C11-O12 -14°; C10-C11-O12-H38 76° | 15.91 |

## CS(=O)(=O)c1ccc(CCl)o1

| conformer | shape | relative energy (kJ/mol) |
| --- | --- | --- |
| 1 | C1-S2-C5-C6 116°; C7-C8-C9-Cl10 -103° | 0.00 |
| 2 | C1-S2-C5-C6 112°; C7-C8-C9-Cl10 -2° | 4.14 |

## C=C[C@@H](S/C=C\SC)c1ccc(C(F)(F)F)cc1

| conformer | shape | relative energy (kJ/mol) |
| --- | --- | --- |
| 1 | C1-C2-C3-S4 108°; C2-C3-S4-C5 166°; C3-S4-C5-C6 64°; C5-C6-S7-C8 180°; C2-C3-C9-C10 123° | 0.00 |
| 2 | C1-C2-C3-S4 108°; C2-C3-S4-C5 167°; C3-S4-C5-C6 63°; C5-C6-S7-C8 176°; C2-C3-C9-C10 122° | 0.09 |
| 3 | C1-C2-C3-S4 110°; C2-C3-S4-C5 -68°; C3-S4-C5-C6 -77°; C5-C6-S7-C8 179°; C2-C3-C9-C10 126° | 0.39 |
| 4 | C1-C2-C3-S4 -124°; C2-C3-S4-C5 -170°; C3-S4-C5-C6 75°; C5-C6-S7-C8 -178°; C2-C3-C9-C10 -71° | 1.16 |
| 5 | C1-C2-C3-S4 118°; C2-C3-S4-C5 -61°; C3-S4-C5-C6 176°; C5-C6-S7-C8 179°; C2-C3-C9-C10 -63° | 1.55 |

## N#C/C(=C/[SiH3])C1CC1

| conformer | shape | relative energy (kJ/mol) |
| --- | --- | --- |
| 1 | C2-C3-C6-C7 132° | 0.00 |
| 2 | C2-C3-C6-C7 -145° | 11.77 |

## N#C/C(=C\[SiH3])C1CC1

| conformer | shape | relative energy (kJ/mol) |
| --- | --- | --- |
| 1 | C2-C3-C6-C7 160° | 0.00 |
| 2 | C2-C3-C6-C7 -145° | 1.23 |